Computed isomers (isolated molecules, 298.15 K):

C9H14N2S (±0.9 kJ/mol)

isomer: enthalpy above the lowest of these (kJ/mol)
C=C[C@H](S/C=C\CC#N)N(C)C: 0
C=C[C@H](S/C=C/CC#N)N(C)C: 1

C5H7FO (±1.4 kJ/mol)

CC(=O)/C=C/CF: 0
O=C/C=C/CCF: 18
C/C=C/[C@H](F)C=O: 30
O=CC/C=C/CF: 37
C=C[C@H](C=O)CF: 40
F/C=C\C[C@H]1CO1: 124

C3H5ClOS (±1.2 kJ/mol)

O=C(CS)CCl: 0
O=CCSCCl: 24

C6H9NO2S (±1.9 kJ/mol)

NC(=O)C/C=C\C(=O)CS: 0
CC(=O)CCC(=O)/N=C\S: 12
CC(=O)C/C=N/C(=O)CS: 44
C[S@](=O)CC(=O)CCC#N: 93